Deprotonation enthalpy by substituent, calculated (gas phase, 298.15 K, ±0.5 kcal/mol):

| substituent | molecule | product | deprotonation enthalpy (kcal/mol) |
| --- | --- | --- | --- |
| cyano | CC(=O)COC(=O)C(N)C#N | CC(=O)COC(=O)C([NH-])C#N | 361.7 |
| trifluoromethyl | CC(=O)COC(=O)C(N)C(F)(F)F | CC(=O)COC(=O)C([NH-])C(F)(F)F | 365.0 |
| acetamido | CC(=O)COC(=O)C(N)NC(C)=O | CC(=O)COC(=O)C([NH-])NC(C)=O | 365.6 |
| formyl | CC(=O)COC(=O)C(N)C=O | CC(=O)COC(=O)C([NH-])C=O | 368.1 |
| hydroxy | CC(=O)COC(=O)C(N)O | CC(=O)COC(=O)C([NH-])O | 368.9 |
| carbamoyl | CC(=O)COC(=O)C(N)C(N)=O | CC(=O)COC(=O)C([NH-])C(N)=O | 369.0 |
| methoxy | COC(N)C(=O)OCC(C)=O | COC([NH-])C(=O)OCC(C)=O | 371.0 |
| amino | CC(=O)COC(=O)C(N)N | CC(=O)COC(=O)C([NH-])N | 371.4 |
| hydroxymethyl | CC(=O)COC(=O)C(N)CO | CC(=O)COC(=O)C([NH-])CO | 371.6 |
| acetyl | CC(=O)COC(=O)C(N)C(C)=O | CC(=O)COC(=O)C([NH-])C(C)=O | 371.7 |
| ethynyl | C#CC(N)C(=O)OCC(C)=O | C#CC([NH-])C(=O)OCC(C)=O | 371.9 |
| aminomethyl | CC(=O)COC(=O)C(N)CN | CC(=O)COC(=O)C([NH-])CN | 373.5 |
| phenyl | CC(=O)COC(=O)C(N)c1ccccc1 | CC(=O)COC(=O)C([NH-])c1ccccc1 | 373.9 |
| tert-butyl | CC(=O)COC(=O)C(N)C(C)(C)C | CC(=O)COC(=O)C([NH-])C(C)(C)C | 374.9 |
| cyclopropyl | CC(=O)COC(=O)C(N)C1CC1 | CC(=O)COC(=O)C([NH-])C1CC1 | 375.4 |
| isopropyl | CC(=O)COC(=O)C(N)C(C)C | CC(=O)COC(=O)C([NH-])C(C)C | 375.7 |
| vinyl | C=CC(N)C(=O)OCC(C)=O | C=CC([NH-])C(=O)OCC(C)=O | 376.0 |
| dimethylamino | CC(=O)COC(=O)C(N)N(C)C | CC(=O)COC(=O)C([NH-])N(C)C | 377.1 |
| H | CC(=O)COC(=O)CN | CC(=O)COC(=O)C[NH-] | 379.0 |
| ethyl | CCC(N)C(=O)OCC(C)=O | CCC([NH-])C(=O)OCC(C)=O | 380.7 |